Bond lengths and angles of COC[C@H]1C[C@@H]1/C=C\Br, computed (gas phase, atoms numbered as in the SMILES, hydrogens last):

| bond | length (Å) |
| --- | --- |
| C1-O2 | 1.412 |
| O2-C3 | 1.410 |
| C3-C4 | 1.503 |
| C4-C5 | 1.496 |
| C5-C6 | 1.509 |
| C6-C7 | 1.466 |
| C7=C8 | 1.331 |
| C8-Br9 | 1.887 |
| C6-C4 | 1.514 |

| angle | value (degrees) |
| --- | --- |
| C1-O2-C3 | 113.2 |
| O2-C3-C4 | 113.7 |
| C3-C4-C5 | 119.2 |
| C3-C4-C6 | 119.3 |
| C5-C4-C6 | 60.2 |
| C4-C5-C6 | 60.5 |
| C5-C6-C7 | 119.6 |
| C5-C6-C4 | 59.3 |
| C7-C6-C4 | 118.6 |
| C6-C7-C8 | 126.9 |
| C7-C8-Br9 | 123.6 |